Calculated conformers of CN(c1cccc2cncnc12)C1CCCCCCC1 (gas phase, atoms numbered as in the SMILES, hydrogens last, from a machine-learned potential, ±0.4 kJ/mol)

conformer: shape | ΔE (kJ/mol)
1: C1-N2-C3-C4 -12°; C1-N2-C13-C14 -78° | 0.0
2: C1-N2-C3-C4 12°; C1-N2-C13-C14 -55° | 6.1
3: C1-N2-C3-C4 12°; C1-N2-C13-C14 67° | 6.5
4: C1-N2-C3-C4 -14°; C1-N2-C13-C14 53° | 12.5
5: C1-N2-C3-C4 113°; C1-N2-C13-C14 -62° | 16.6